Dissociation curves of O=C/C=C/CCl and c1ccncc1, Cl···C (calculated, isolated molecules, molecules kept rigid in the shapes that they have in contact, zero with the same shapes far apart, ±0.004 eV):

distance (Å)	interaction energy (eV)
3.47	-0.142
3.67	-0.224
3.87	-0.243
4.07	-0.233
4.27	-0.210
4.57	-0.170
4.87	-0.134
5.37	-0.087
5.87	-0.056
6.87	-0.024
7.87	-0.011
9.87	-0.003